Conformers, computed (gas phase, atoms numbered as in the SMILES, hydrogens last, from a machine-learned potential, ±0.1 kcal/mol)

C[Si](C)(C)[C@@H]1CC[C@@H]2CCCCC[C@@H](Nc3nccnn3)[C@@H]2N1

{"conformer": "1", "shape": "C1-Si2-C5-C6 -65°; C13-C14-N15-C16 -148°; C14-N15-C16-N17 -2°; Si2 on C5 equatorial; C9 on C8 axial; C14 on C22 equatorial", "delta_e_kcal_per_mol": 0.00}
{"conformer": "2", "shape": "C1-Si2-C5-C6 54°; C13-C14-N15-C16 -67°; C14-N15-C16-N17 175°; Si2 on C5 equatorial; C9 on C8 axial; C14 on C22 equatorial", "delta_e_kcal_per_mol": 0.36}
{"conformer": "3", "shape": "C1-Si2-C5-C6 178°; C13-C14-N15-C16 -82°; C14-N15-C16-N17 15°; hydrogen bond N15-H···N23 2.10 Å", "delta_e_kcal_per_mol": 3.22}
{"conformer": "4", "shape": "C1-Si2-C5-C6 -176°; C13-C14-N15-C16 -84°; C14-N15-C16-N17 14°; hydrogen bond N15-H···N23 2.10 Å", "delta_e_kcal_per_mol": 3.24}
{"conformer": "5", "shape": "C1-Si2-C5-C6 -55°; C13-C14-N15-C16 -157°; C14-N15-C16-N17 19°", "delta_e_kcal_per_mol": 3.28}

C[Si](C)(C)[C@@H]1CC[C@@H]2CCCCC[C@@H](Nc3nccnn3)[C@H]2N1

{"conformer": "1", "shape": "C1-Si2-C5-C6 82°; C13-C14-N15-C16 -75°; C14-N15-C16-N17 168°; Si2 on C5 axial; C9 on C8 equatorial; C14 on C22 equatorial", "delta_e_kcal_per_mol": 0.00}
{"conformer": "2", "shape": "C1-Si2-C5-C6 -44°; C13-C14-N15-C16 -77°; C14-N15-C16-N17 169°; Si2 on C5 axial; C9 on C8 equatorial; C14 on C22 equatorial", "delta_e_kcal_per_mol": 0.02}
{"conformer": "3", "shape": "C1-Si2-C5-C6 -171°; C13-C14-N15-C16 -78°; C14-N15-C16-N17 168°; Si2 on C5 axial; C9 on C8 equatorial; C14 on C22 equatorial", "delta_e_kcal_per_mol": 0.13}
{"conformer": "4", "shape": "C1-Si2-C5-C6 -56°; C13-C14-N15-C16 53°; C14-N15-C16-N17 2°; Si2 on C5 axial; C9 on C8 equatorial; C14 on C22 equatorial", "delta_e_kcal_per_mol": 1.89}